Isomers (computed, isolated molecules, 298.15 K, ±0.3 kcal/mol)

C14H21N3O5

| isomer | relative enthalpy (kcal/mol) |
| --- | --- |
| C#CC[C@@H](O)[C@]12N[C@@]1(C(=O)NC(=O)OC)CNC[C@H]2CCO | 0.0 |
| C#CC[C@@H](O)[C@@]12N[C@]1(C(=O)NC(=O)OC)CNC[C@H]2CCO | 1.2 |

C10H14N2O

| isomer | relative enthalpy (kcal/mol) |
| --- | --- |
| COC[C@@H]1N[C@@H]1c1ccc(N)cc1 | 0.7 |
| COC[C@@H]1N[C@H]1c1ccc(N)cc1 | 0.0 |

C7H11FO2

| isomer | relative enthalpy (kcal/mol) |
| --- | --- |
| CC(=O)C[C@@H](F)C[C@H]1CO1 | 0.6 |
| CC(=O)C[C@@H](F)C[C@@H]1CO1 | 0.0 |

C14H24F3N3O2SSi

| isomer | relative enthalpy (kcal/mol) |
| --- | --- |
| C[Si](C)(C)[C@@](CO)(OC(F)(F)F)n1nncc1C[C@H]1CCCSC1 | 0.0 |
| C[Si](C)(C)[C@@](CO)(OC(F)(F)F)n1nncc1C[C@@H]1CCCSC1 | 1.0 |

C11H20O2

| isomer | relative enthalpy (kcal/mol) |
| --- | --- |
| CCOC1(OCC)CC[C@@H]2C[C@H]2C1 | 29.4 |
| CCOC1(OCC)CC[C@@H]2C[C@@H]2C1 | 0.0 |

C13H13ClN2O3S

| isomer | relative enthalpy (kcal/mol) |
| --- | --- |
| COC(=O)[C@@]12C[C@@H]1[C@@H](C(=O)Cc1cncc(Cl)n1)CS2 | 0.0 |
| COC(=O)[C@@]12C[C@@H]1[C@H](C(=O)Cc1cncc(Cl)n1)CS2 | 1.3 |

C5H9NO

| isomer | relative enthalpy (kcal/mol) |
| --- | --- |
| N[C@@H]1CCC=C1O | 5.1 |
| CC(C)(C#N)CO | 0.0 |

C8H10F4O

| isomer | relative enthalpy (kcal/mol) |
| --- | --- |
| C=C[C@@]1(CC(F)F)CO[C@@H](F)[C@H]1F | 2.2 |
| C=C[C@@]1(CC(F)F)CO[C@H](F)[C@H]1F | 1.1 |
| C=C[C@@]1(CC(F)F)CO[C@H](F)[C@@H]1F | 2.1 |
| C=C[C@@]1(CC(F)F)CO[C@@H](F)[C@@H]1F | 0.0 |